Calculated reaction enthalpies from bond strengths (gas phase, 298.15 K, bond dissociation enthalpies in kJ/mol, from a machine-learned potential, ±2 kJ/mol)

C=CCN=CCOC + OO (hydrogen peroxide) → O (water) + C=C(O)CN=CCOC; broken H-C in C=CCN=CCOC 455.3, O-O in OO (hydrogen peroxide) 209.5; formed H-O in O (water) 496.4, C-O in C=C(O)CN=CCOC 466.4; ΔH 664.8 - 962.8 = -298.0 kJ/mol

CC(=O)CC=NCC#N + ClCl (chlorine) → N#CCN=CCCl + CC(=O)Cl (acetyl chloride); broken C-C in CC(=O)CC=NCC#N 303.5, Cl-Cl in ClCl (chlorine) 242.0; formed C-Cl in N#CCN=CCCl 300.2, C-Cl in CC(=O)Cl (acetyl chloride) 352.4; ΔH 545.5 - 652.6 = -107.1 kJ/mol

CC(=O)CC=NCCl + O (water) → CC(=O)CC(O)=NCCl + [H][H] (hydrogen); broken C-H in CC(=O)CC=NCCl 414.2, O-H in O (water) 496.4; formed C-O in CC(=O)CC(O)=NCCl 459.2, H-H in [H][H] (hydrogen) 435.4; ΔH 910.6 - 894.6 = 16.0 kJ/mol

CC(=O)CC=NCN + N (ammonia) → CN (methylamine) + NCN=CCC=O; broken C-C in CC(=O)CC=NCN 355.4, N-H in N (ammonia) 448.6; formed C-N in CN (methylamine) 352.4, C-H in NCN=CCC=O 372.9; ΔH 804.0 - 725.3 = 78.7 kJ/mol